Enthalpies of homolysis of N#CCC(Cc1ccc([N+](=O)[O-])cc1)=NO (calculated, isolated molecules, 298.15 K, ±0.6 kcal/mol)

bond: radicals formed; enthalpy of homolysis (kcal/mol)
- C-C: [C]#N + [CH2]C(Cc1ccc([N+](=O)[O-])cc1)=NO; 107.6
- C-C: [CH2]C#N + O=[N+]([O-])c1ccc(C[C]=NO)cc1; 90.2
- C-C: N#CC[C]=NO + [CH2]c1ccc([N+](=O)[O-])cc1; 87.5
- C-C: [CH2]C(CC#N)=NO + O=[N+]([O-])c1cc[c]cc1; 90.5
- N-O: [N]=C(CC#N)Cc1ccc([N+](=O)[O-])cc1 + [OH]; 63.6
- C-H: N#C[CH]C(Cc1ccc([N+](=O)[O-])cc1)=NO + [H]; 83.5
- C-H: N#CCC([CH]c1ccc([N+](=O)[O-])cc1)=NO + [H]; 87.1
- C-H: N#CCC(Cc1[c]cc([N+](=O)[O-])cc1)=NO + [H]; 114.4
- C-H: N#CCC(Cc1c[c]c([N+](=O)[O-])cc1)=NO + [H]; 115.7
- O-H: N#CCC(Cc1ccc([N+](=O)[O-])cc1)=N[O] + [H]; 86.7
- C-N: N#CCC(Cc1cc[c]cc1)=NO + O=[N+][O-]; 73.6